**Bond lengths and angles, computed (isolated molecules, atoms numbered as in the SMILES, hydrogens last)**

OCC1CCNCC1

bond,length (Å)
O1-C2,1.422
C2-C3,1.512
C3-C4,1.526
C4-C5,1.519
C5-N6,1.459
N6-C7,1.457
C7-C8,1.520
C8-C3,1.526

angle,value (degrees)
O1-C2-C3,108.6
C2-C3-C4,111.8
C2-C3-C8,110.6
C4-C3-C8,110.0
C3-C4-C5,110.7
C4-C5-N6,109.5
C5-N6-C7,111.3
N6-C7-C8,109.4
C7-C8-C3,110.7

C#CC[C@H](C=C)OC(=O)CC=C

bond,length (Å)
C1#C2,1.205
C2-C3,1.460
C3-C4,1.533
C4-C5,1.495
C5=C6,1.330
C4-O7,1.435
O7-C8,1.347
C8=O9,1.203
C8-C10,1.509
C10-C11,1.495
C11=C12,1.331

angle,value (degrees)
C1-C2-C3,178.3
C2-C3-C4,111.7
C3-C4-C5,112.2
C3-C4-O7,108.5
C5-C4-O7,108.6
C4-C5-C6,125.4
C4-O7-C8,116.0
O7-C8-O9,124.0
O7-C8-C10,110.5
O9-C8-C10,125.5
C8-C10-C11,112.5
C10-C11-C12,123.4

CP(C)[C@H]1CC[C@]2(C(=O)N[C@@H]3CCNN3)CCS[C@@]12O

bond,length (Å)
C1-P2,1.838
P2-C3,1.836
P2-C4,1.850
C4-C5,1.568
C5-C6,1.549
C6-C7,1.530
C7-C8,1.557
C8=O9,1.222
C8-N10,1.356
N10-C11,1.463
C11-C12,1.533
C12-C13,1.550
C13-N14,1.462
N14-N15,1.439
C7-C16,1.532
C16-C17,1.552
C17-S18,1.849
S18-C19,1.812
C19-O20,1.435
C19-C4,1.529
C19-C7,1.540
N15-C11,1.458

angle,value (degrees)
C1-P2-C3,98.2
C1-P2-C4,99.8
C3-P2-C4,98.4
P2-C4-C5,112.5
P2-C4-C19,115.9
C5-C4-C19,101.0
C4-C5-C6,107.6
C5-C6-C7,102.4
C6-C7-C8,106.8
C6-C7-C16,121.4
C6-C7-C19,98.9
C8-C7-C16,109.3
C8-C7-C19,117.1
C16-C7-C19,103.5

CP(C)[C@H]1CC[C@@]2(C(=O)N[C@H]3CCNN3)CCS[C@]12O

bond,length (Å)
C1-P2,1.834
P2-C3,1.834
P2-C4,1.845
C4-C5,1.557
C5-C6,1.559
C6-C7,1.539
C7-C8,1.540
C8=O9,1.226
C8-N10,1.350
N10-C11,1.456
C11-C12,1.543
C12-C13,1.531
C13-N14,1.466
N14-N15,1.434
C7-C16,1.527
C16-C17,1.557
C17-S18,1.842
S18-C19,1.812
C19-O20,1.421
C19-C4,1.521
C19-C7,1.545
N15-C11,1.470

angle,value (degrees)
C1-P2-C3,99.8
C1-P2-C4,99.7
C3-P2-C4,99.0
P2-C4-C5,113.9
P2-C4-C19,113.5
C5-C4-C19,100.5
C4-C5-C6,107.5
C5-C6-C7,104.9
C6-C7-C8,107.2
C6-C7-C16,121.8
C6-C7-C19,100.1
C8-C7-C16,113.3
C8-C7-C19,111.4
C16-C7-C19,101.7

C=C(CP(C)C)c1nnn[nH]1

bond,length (Å)
C1=C2,1.337
C2-C3,1.501
C3-P4,1.856
P4-C5,1.829
P4-C6,1.831
C2-C7,1.467
C7:N8,1.320
N8:N9,1.356
N9:N10,1.291
N10:N11,1.342
N11:C7,1.344

angle,value (degrees)
C1-C2-C3,122.9
C1-C2-C7,118.8
C3-C2-C7,118.3
C2-C3-P4,113.7
C3-P4-C5,99.6
C3-P4-C6,98.7
C5-P4-C6,100.6
C2-C7-N8,126.6
C2-C7-N11,125.7
N8-C7-N11,107.7
C7-N8-N9,106.0
N8-N9-N10,111.2
N9-N10-N11,106.0
N10-N11-C7,109.1

NN/C(=N/c1nnc2ncncc2n1)c1cccnc1[N+](=O)[O-]

bond,length (Å)
N1-N2,1.403
N2-C3,1.352
C3=N4,1.286
N4-C5,1.376
C5:N6,1.388
N6:N7,1.288
N7:C8,1.371
C8:N9,1.353
N9:C10,1.310
C10:N11,1.366
N11:C12,1.309
C12:C13,1.419
C13:N14,1.352
C3-C15,1.494
C15:C16,1.392
C16:C17,1.389
C17:C18,1.388
C18:N19,1.336
N19:C20,1.311
C20-N21,1.482
N21=O22,1.211
N21-O23,1.225
N14:C5,1.314
C20:C15,1.393
C13:C8,1.393

angle,value (degrees)
N1-N2-C3,121.1
N2-C3-N4,119.6
N2-C3-C15,114.1
N4-C3-C15,125.7
C3-N4-C5,120.9
N4-C5-N6,113.1
N4-C5-N14,121.2
N6-C5-N14,125.6
C5-N6-N7,119.6
N6-N7-C8,118.4
N7-C8-N9,117.3
N7-C8-C13,120.4
N9-C8-C13,122.4
C8-N9-C10,115.2